## Conformers, calculated (isolated molecules, atoms numbered as in the SMILES, hydrogens last, machine-learned potential, ±0.004 eV)

### C=C(C)C(=O)/C=C\CO

conformer: shape | energy above the lowest (eV)
- 1: C1-C2-C4-O5 -169°; C2-C4-C6-C7 -155°; C6-C7-C8-O9 -76°; C7-C8-O9-H19 69°; hydrogen bond O9-H···O5 2.00 Å | 0.000
- 2: C1-C2-C4-O5 164°; C2-C4-C6-C7 172°; C6-C7-C8-O9 -43°; C7-C8-O9-H19 67°; hydrogen bond O9-H···O5 1.85 Å | 0.040
- 3: C1-C2-C4-O5 170°; C2-C4-C6-C7 172°; C6-C7-C8-O9 -174°; C7-C8-O9-H19 180° | 0.062
- 4: C1-C2-C4-O5 -6°; C2-C4-C6-C7 157°; C6-C7-C8-O9 74°; C7-C8-O9-H19 -70°; hydrogen bond O9-H···O5 1.98 Å | 0.081
- 5: C1-C2-C4-O5 -167°; C2-C4-C6-C7 -160°; C6-C7-C8-O9 157°; C7-C8-O9-H19 -74° | 0.085

### C=C(C)[C@@H](O)/C=C/C(=O)C(=O)OC

- 1: C1-C2-C4-O5 120°; C2-C4-O5-H20 -57°; C2-C4-C6-C7 -119°; C6-C7-C8-O9 0°; C7-C8-C10-O11 5° | 0.000
- 2: C1-C2-C4-O5 120°; C2-C4-O5-H20 -58°; C2-C4-C6-C7 -120°; C6-C7-C8-O9 -178°; C7-C8-C10-O11 47° | 0.023
- 3: C1-C2-C4-O5 -109°; C2-C4-O5-H20 54°; C2-C4-C6-C7 -125°; C6-C7-C8-O9 -3°; C7-C8-C10-O11 11° | 0.031
- 4: C1-C2-C4-O5 1°; C2-C4-O5-H20 61°; C2-C4-C6-C7 -128°; C6-C7-C8-O9 0°; C7-C8-C10-O11 9° | 0.060
- 5: C1-C2-C4-O5 130°; C2-C4-O5-H20 177°; C2-C4-C6-C7 115°; C6-C7-C8-O9 -3°; C7-C8-C10-O11 3° | 0.061

### C=C(C)[C@@H](O)/C=C/C(=O)CC(C)=O

- 1: C1-C2-C4-O5 -17°; C2-C4-O5-H20 -49°; C2-C4-C6-C7 103°; C6-C7-C8-O9 170°; C7-C8-C10-C11 85° | 0.000
- 2: C1-C2-C4-O5 -115°; C2-C4-O5-H20 51°; C2-C4-C6-C7 113°; C6-C7-C8-O9 173°; C7-C8-C10-C11 82° | 0.009
- 3: C1-C2-C4-O5 118°; C2-C4-O5-H20 -57°; C2-C4-C6-C7 -120°; C6-C7-C8-O9 -1°; C7-C8-C10-C11 -175° | 0.020
- 4: C1-C2-C4-O5 -8°; C2-C4-O5-H20 -176°; C2-C4-C6-C7 -115°; C6-C7-C8-O9 170°; C7-C8-C10-C11 82° | 0.029
- 5: C1-C2-C4-O5 119°; C2-C4-O5-H20 -54°; C2-C4-C6-C7 -115°; C6-C7-C8-O9 -2°; C7-C8-C10-C11 70° | 0.040